## Geometry, calculated (isolated molecules, Å, at the energy minimum)

### O=S(=O)(N[C@H]1CCSN1)[C@H]1CCCCNC1, C9H19N3O2S2

35
O=S(=O)(N[C@H]1CCSN1)[C@H]1CCCCNC1 C9H19N3O2S2
O 1.86 -0.61 -1.63
S 0.86 0.31 -1.17
O 0.29 1.26 -2.08
N 1.48 1.23 0.06
C 2.52 0.69 0.91
C 3.43 1.80 1.44
C 4.17 1.23 2.65
S 3.20 -0.25 3.16
N 1.90 0.04 2.07
C -0.42 -0.64 -0.38
C -1.53 0.26 0.17
C -2.67 0.58 -0.80
C -3.74 -0.51 -0.86
C -3.30 -1.80 -1.54
N -2.09 -2.37 -0.94
C -0.87 -1.70 -1.39
H 1.59 2.18 -0.25
H 3.10 -0.07 0.39
H 4.12 2.14 0.67
H 2.80 2.64 1.74
H 4.23 1.95 3.47
H 5.17 0.90 2.40
H 1.25 0.69 2.48
H 0.10 -1.12 0.45
H -1.95 -0.25 1.04
H -1.08 1.18 0.53
H -3.15 1.50 -0.46
H -2.27 0.80 -1.80
H -4.61 -0.14 -1.40
H -4.06 -0.74 0.16
H -4.09 -2.54 -1.44
H -3.15 -1.61 -2.61
H -2.03 -3.34 -1.18
H -0.07 -2.43 -1.49
H -1.01 -1.24 -2.37

Rotational constants (GHz): 0.871, 0.225, 0.210

### O=S(=O)(N[C@H]1CCc2[nH]ccc21)C1CC1, C10H14N2O2S

29
O=S(=O)(N[C@H]1CCc2[nH]ccc21)C1CC1 C10H14N2O2S
O 1.69 2.64 0.89
S 0.97 1.41 0.76
O 1.01 0.44 1.82
N 1.49 0.76 -0.65
C 1.38 -0.67 -0.97
C 2.08 -1.67 0.01
C 0.99 -2.40 0.84
C -0.22 -2.08 0.04
N -1.54 -2.44 0.05
C -2.19 -1.75 -0.95
C -1.29 -0.93 -1.59
C -0.04 -1.16 -0.95
C -0.71 1.78 0.48
C -1.27 2.97 1.20
C -1.05 3.03 -0.28
H 2.36 1.20 -0.91
H 1.83 -0.75 -1.96
H 2.79 -1.15 0.65
H 2.63 -2.40 -0.58
H 0.92 -2.00 1.85
H 1.19 -3.47 0.90
H -1.96 -3.10 0.67
H -3.24 -1.90 -1.12
H -1.51 -0.27 -2.41
H -1.32 0.90 0.36
H -0.58 3.54 1.82
H -2.27 2.88 1.58
H -0.22 3.63 -0.63
H -1.90 2.98 -0.93

Rotational constants (GHz): 0.897, 0.496, 0.394

### O=S(=O)(N[C@H]1CCc2[nH]ncc21)[C@H]1C[C@H]2COCC[C@H]2CN1, C14H22N4O3S

44
O=S(=O)(N[C@H]1CCc2[nH]ncc21)[C@H]1C[C@H]2COCC[C@H]2CN1 C14H22N4O3S
O -1.15 -0.41 -1.19
S -1.92 -0.96 -0.11
O -3.35 -1.03 -0.22
N -1.39 -2.48 0.19
C -0.33 -3.16 -0.60
C -0.48 -3.11 -2.15
C 0.65 -2.20 -2.73
C 1.56 -2.11 -1.55
N 2.80 -1.68 -1.28
N 3.13 -1.87 0.02
C 2.07 -2.45 0.57
C 1.04 -2.62 -0.39
C -1.64 -0.06 1.45
C -0.18 0.12 1.87
C 0.53 1.40 1.40
C 1.19 1.28 0.03
O 1.89 2.47 -0.30
C 0.98 3.55 -0.44
C 0.28 3.84 0.88
C -0.41 2.61 1.46
C -1.73 2.29 0.77
N -2.36 1.18 1.47
H -2.20 -3.07 0.34
H -0.41 -4.19 -0.26
H -0.35 -4.12 -2.54
H -1.47 -2.76 -2.45
H 1.12 -2.66 -3.60
H 0.27 -1.22 -3.01
H 3.46 -1.23 -1.88
H 2.09 -2.71 1.61
H -2.11 -0.75 2.15
H -0.20 0.13 2.96
H 0.40 -0.76 1.58
H 1.35 1.58 2.11
H 0.46 1.05 -0.75
H 1.93 0.48 0.05
H 1.57 4.40 -0.77
H 0.25 3.31 -1.22
H -0.44 4.66 0.74
H 1.04 4.19 1.59
H -0.66 2.81 2.51
H -1.57 2.08 -0.30
H -2.40 3.15 0.84
H -3.31 1.02 1.15

Rotational constants (GHz): 0.388, 0.257, 0.190

### O=S(=O)(N[C@H]1CCc2[nH]ncc21)[C@H]1C[C@H]2COCC[C@@H]2CN1, C14H22N4O3S

44
O=S(=O)(N[C@H]1CCc2[nH]ncc21)[C@H]1C[C@H]2COCC[C@@H]2CN1 C14H22N4O3S
O 1.79 1.43 -2.03
S 1.98 0.99 -0.68
O 3.26 1.07 -0.05
N 0.94 1.77 0.32
C -0.27 2.39 -0.23
C -1.24 2.75 0.93
C -2.00 4.04 0.53
C -1.06 4.60 -0.48
N -0.90 5.73 -1.19
N 0.13 5.64 -2.06
C 0.61 4.41 -1.91
C -0.10 3.72 -0.91
C 1.45 -0.71 -0.65
C 1.39 -1.28 0.76
C 0.88 -2.72 0.70
C 0.75 -3.34 2.08
O 0.29 -4.67 2.00
C -0.99 -4.75 1.39
C -0.97 -4.21 -0.03
C -0.46 -2.78 -0.03
C -0.31 -2.18 -1.41
N 0.16 -0.80 -1.31
H 1.47 2.35 0.96
H -0.71 1.65 -0.89
H -1.90 1.92 1.17
H -0.64 2.96 1.81
H -2.19 4.68 1.38
H -2.97 3.80 0.07
H -1.41 6.59 -1.13
H 1.45 4.09 -2.50
H 2.26 -1.22 -1.21
H 2.37 -1.22 1.21
H 0.70 -0.67 1.35
H 1.60 -3.32 0.14
H 0.05 -2.74 2.68
H 1.70 -3.37 2.59
H -1.72 -4.19 1.99
H -1.27 -5.80 1.41
H -0.31 -4.84 -0.64
H -1.97 -4.27 -0.46
H -1.17 -2.15 0.53
H -1.27 -2.17 -1.93
H 0.38 -2.81 -2.00
H 0.25 -0.39 -2.24

Rotational constants (GHz): 0.581, 0.129, 0.120